Bonds broken and formed, calculated (isolated molecules, 298.15 K, bond dissociation enthalpies in kcal/mol, from a machine-learned potential, ±0.6 kcal/mol)

COCC=CC(C=O)c1ccccc1 + hydrogen chloride, Cl → O=CC(Cl)c1ccccc1 + C=CCOC: ΔH 9.8 kcal/mol
  broken: C-C in COCC=CC(C=O)c1ccccc1 82.7, Cl-H in hydrogen chloride, Cl 103.0
  formed: C-Cl in O=CC(Cl)c1ccccc1 64.6, C-H in C=CCOC 111.3

COc1ccc(C(C=O)C=CN(C)C)cc1 + water, O → formic acid, O=CO + COc1ccc(CC=CN(C)C)cc1: ΔH -7.4 kcal/mol
  broken: C-C in COc1ccc(C(C=O)C=CN(C)C)cc1 59.3, O-H in water, O 118.6
  formed: C-O in formic acid, O=CO 109.2, C-H in COc1ccc(CC=CN(C)C)cc1 76.1